Tautomers, calculated (isolated molecules, 298.15 K, from a machine-learned potential, ±0.5 kcal/mol):

| tautomer A | tautomer B | ΔH (A to B) (kcal/mol) | ΔG (A to B) (kcal/mol) | B at equilibrium (%) |
| --- | --- | --- | --- | --- |
| COC(O)=C1CCN(N)C1 | COC(=O)C1CCN(N)C1 | -27.0 | -26.6 | >99 |
| COC(=O)C1CCN(N=C(C)O)C1 | COC(=O)C1CCN(NC(C)=O)C1 | -3.7 | -4.2 | >99 |
| C=C(O)NN1CCC(=C(O)OC)C1 | COC(=O)C1CCN(NC(C)=O)C1 | -48.0 | -48.1 | >99 |
| COC(O)=C1CCN(N=C(C)O)C1 | COC(=O)C1CCN(NC(C)=O)C1 | -31.0 | -30.8 | >99 |
| C=C(O)NN1CCC(C(=O)OC)C1 | COC(=O)C1CCN(NC(C)=O)C1 | -21.5 | -22.2 | >99 |
| COC(O)=C1CCN(O)C1 | COC(=O)C1CCN(O)C1 | -27.6 | -27.1 | >99 |
| COC(O)=C1CCN(OC)C1 | COC(=O)C1CCN(OC)C1 | -27.5 | -27.3 | >99 |
| COC(O)=C1CCN(SC)C1 | COC(=O)C1CCN(SC)C1 | -27.4 | -26.8 | >99 |
| COC(O)=C1CCN(c2ccccc2)C1 | COC(=O)C1CCN(c2ccccc2)C1 | -27.6 | -26.9 | >99 |
| COC(O)=C1CCNC1 | COC(=O)C1CCNC1 | -27.4 | -26.8 | >99 |
| COC(=O)N1CCC(=C(O)O)C1 | COC(=O)N1CCC(C(=O)O)C1 | -25.3 | -24.4 | >99 |
| COC(=O)N1CCC(=C(C)O)C1 | COC(=O)N1CCC(C(C)=O)C1 | -10.3 | -9.8 | >99 |
| C=C(O)C1CCN(C(=O)OC)C1 | COC(=O)N1CCC(C(C)=O)C1 | -11.1 | -11.2 | >99 |
| COC(=O)N1CCC(=C(N)O)C1 | COC(=O)N1CCC(C(N)=O)C1 | -23.2 | -23.3 | >99 |
| COC(=O)N1CCC(C(=N)O)C1 | COC(=O)N1CCC(C(N)=O)C1 | -11.8 | -12.5 | >99 |
| COC(=O)N1CCC(=CO)C1 | COC(=O)N1CCC(C=O)C1 | -8.4 | -8.3 | >99 |
| COC(=O)N1CCC(=[N+]([O-])O)C1 | COC(=O)N1CCC([N+](=O)[O-])C1 | -11.3 | -10.7 | >99 |